## Proton affinities (computed, isolated molecules, 298.15 K, ±2 kJ/mol)

### C#Cc1ccnc(N)n1

| ion formed | atom | proton affinity (kJ/mol) |
| --- | --- | --- |
| C#Cc1ccnc(N)[nH+]1 | N | 919.8 |
| C#Cc1cc[nH+]c(N)n1 | N | 918.6 |
| C#Cc1ccnc([NH3+])n1 | N | 852.4 |

### C#CCC(C)(C)C(=O)O

| ion formed | atom | proton affinity (kJ/mol) |
| --- | --- | --- |
| C#CCC(C)(C)C(O)=[OH+] | O | 840.5 |

### Oc1csc(Cl)n1

| ion formed | atom | proton affinity (kJ/mol) |
| --- | --- | --- |
| Oc1csc(Cl)[nH+]1 | N | 868.8 |
| [OH2+]c1csc(Cl)n1 | O | 705.7 |

### COC(C)(OC)C(N)=O

| ion formed | atom | proton affinity (kJ/mol) |
| --- | --- | --- |
| COC(C)(OC)C(N)=[OH+] | O | 897.0 |
| COC(C)([OH+]C)C(N)=O | O | 857.6 |

### CCc1nc(CO)cs1

| ion formed | atom | proton affinity (kJ/mol) |
| --- | --- | --- |
| CCc1[nH+]c(CO)cs1 | N | 945.9 |